# Bonds broken and formed (calculated, gas phase, 298.15 K, bond dissociation enthalpies in kJ/mol, from a machine-learned potential, ±2 kJ/mol)

CC(=O)CCCS + OO → CC(=O)O + OCCCS
Broken: C-C in CC(=O)CCCS 353, O-O in OO 210
Formed: C-O in CC(=O)O 457, C-O in OCCCS 394
ΔH = 563 - 851 = -288 kJ/mol

CN(C)c1cccc(NCCO)c1 + [H][H] → NCCO + CN(C)c1ccccc1
Broken: N-C in CN(C)c1cccc(NCCO)c1 416, H-H in [H][H] 435
Formed: N-H in NCCO 420, C-H in CN(C)c1ccccc1 469
ΔH = 851 - 889 = -38 kJ/mol